Tautomeric equilibria, computed (isolated molecules, 298.15 K, ±1 to 2 kJ/mol)

tautomer A,tautomer B,ΔH (A to B) (kJ/mol),ΔG (A to B) (kJ/mol),B at equilibrium (%)
C=CCC=COC(=C)O,C=CCC=COC(C)=O,-107.7,-111.3,>99
C=CC=CO,C=CCC=O,-13.9,-17.5,>99
C=CCCC(=C)O,C=CCCC(C)=O,-50.1,-51.7,>99
C=CCC=C(C)O,C=CCCC(C)=O,-41.0,-43.9,>99
C=CC=[N+]([O-])O,C=CC[N+](=O)[O-],-26.0,-27.7,>99
CC#CC=CCN=C(C)O,CC#CC=CCNC(C)=O,-51.6,-54.5,>99
C=C(O)NCC=CC#CC,CC#CC=CCNC(C)=O,-103.0,-106.8,>99
CC#CCCC=CC(C)=O,CC#CCC=CCC(C)=O,11.0,9.2,2
C=C(O)CC=CCC#CC,CC#CCC=CCC(C)=O,-46.9,-50.2,>99
CC#CCC=CC=C(C)O,CC#CCC=CCC(C)=O,-26.1,-27.9,>99
C=C(O)C=CCCC#CC,CC#CCC=CCC(C)=O,-34.2,-36.7,>99
CC(=O)CC=CC(C)C,CC(=O)C=CCC(C)C,-9.7,-8.3,97
C=C(O)C=CCC(C)C,CC(=O)C=CCC(C)C,-44.0,-46.1,>99
CC(O)=CC=CC(C)C,CC(=O)C=CCC(C)C,-33.4,-33.6,>99
C=C(O)CC=CC(C)C,CC(=O)C=CCC(C)C,-56.6,-58.3,>99
CC(=O)CC=CC(F)(F)F,CC(=O)C=CCC(F)(F)F,-15.8,-13.9,>99
C=C(O)CC=CC(F)(F)F,CC(=O)C=CCC(F)(F)F,-62.0,-63.3,>99
CC(O)=CC=CC(F)(F)F,CC(=O)C=CCC(F)(F)F,-35.7,-36.5,>99
C=C(O)C=CCC(F)(F)F,CC(=O)C=CCC(F)(F)F,-39.7,-41.9,>99
CC(O)=CC=CC(=N)O,CC(=O)C=CCC(N)=O,-71.5,-71.3,>99
CC(=O)CC=CC(N)=O,CC(=O)C=CCC(N)=O,-8.2,-0.8,58
CC(=O)CC=CC(=N)O,CC(=O)C=CCC(N)=O,-56.0,-52.6,>99
CC(=O)C=CC=C(N)O,CC(=O)C=CCC(N)=O,-68.7,-65.0,>99
C=C(O)CC=CC1CCC1,CC(=O)C=CCC1CCC1,-56.7,-58.6,>99
CC(=O)CC=CC1CCC1,CC(=O)C=CCC1CCC1,-8.1,-6.7,94
CC(O)=CC=CC1CCC1,CC(=O)C=CCC1CCC1,-35.2,-36.3,>99
C=C(O)C=CCC1CCC1,CC(=O)C=CCC1CCC1,-45.0,-46.8,>99
C=C(O)CC=CCC(=O)O,CC(=O)C=CCCC(=O)O,-56.4,-58.8,>99
CC(O)=CC=CCC(=O)O,CC(=O)C=CCCC(=O)O,-34.6,-36.6,>99
C=C(O)C=CCCC(=O)O,CC(=O)C=CCCC(=O)O,-44.7,-46.7,>99
C=C(O)C=CCC=C(O)O,CC(=O)C=CCCC(=O)O,-147.1,-149.0,>99
C=C(O)CC=CCc1ccccc1,CC(=O)C=CCCc1ccccc1,-55.4,-57.0,>99
CC(=O)CC=CCc1ccccc1,CC(=O)C=CCCc1ccccc1,-9.3,-7.5,95
CC(O)=CC=CCc1ccccc1,CC(=O)C=CCCc1ccccc1,-34.5,-34.1,>99
C=C(O)C=CCCc1ccccc1,CC(=O)C=CCCc1ccccc1,-44.5,-46.8,>99